Geometry, computed (gas phase, Å, at the energy minimum)

C(=C/[C@@H]1C[C@@H]2CCCC[C@H]2S1)/c1nnns1, C11H15N3S2:

31
C(=C/[C@@H]1C[C@@H]2CCCC[C@H]2S1)/c1nnns1 C11H15N3S2
C 0.000 0.370 3.835
C 0.111 -0.403 2.743
C 0.452 0.037 1.362
C -0.785 0.136 0.453
C -0.281 -0.052 -0.965
C -1.320 -0.135 -2.072
C -0.622 -0.378 -3.411
C 0.283 -1.609 -3.373
C 1.295 -1.546 -2.226
C 0.539 -1.334 -0.928
S 1.581 -1.173 0.555
C 0.174 1.814 3.870
N 0.065 2.629 2.839
N 0.271 3.916 3.195
N 0.518 4.128 4.432
S 0.524 2.687 5.290
H -0.235 -0.098 4.781
H -0.065 -1.466 2.865
H 0.950 1.003 1.383
H -1.277 1.095 0.617
H -1.492 -0.661 0.700
H 0.408 0.770 -1.195
H -2.013 -0.956 -1.859
H -1.910 0.782 -2.111
H -0.018 0.501 -3.655
H -1.360 -0.484 -4.207
H -0.335 -2.504 -3.250
H 0.806 -1.717 -4.324
H 1.888 -2.461 -2.191
H 1.988 -0.713 -2.374
H -0.142 -2.178 -0.777

Rotational constants (GHz): 1.154, 0.183, 0.169

C(=C/[C@@H]1C[C@H]2CCCC[C@H]2S1)/c1nnns1, C11H15N3S2:

31
C(=C/[C@@H]1C[C@H]2CCCC[C@H]2S1)/c1nnns1 C11H15N3S2
C -0.602 -1.893 -3.023
C 0.055 -1.251 -2.047
C -0.519 -0.345 -1.010
C 0.481 0.726 -0.557
C 1.304 0.131 0.581
C 2.273 1.106 1.252
C 1.577 2.138 2.134
C 0.679 1.450 3.156
C -0.372 0.599 2.448
C 0.284 -0.457 1.562
S -0.929 -1.317 0.506
C -2.034 -1.897 -3.273
N -2.512 -2.393 -4.399
N -3.858 -2.342 -4.441
N -4.435 -1.852 -3.410
S -3.307 -1.394 -2.256
H -0.049 -2.496 -3.730
H 1.129 -1.397 -1.998
H -1.436 0.119 -1.369
H -0.063 1.606 -0.214
H 1.111 1.034 -1.392
H 1.881 -0.704 0.173
H 2.963 0.530 1.876
H 2.879 1.596 0.487
H 2.326 2.752 2.634
H 0.974 2.815 1.523
H 0.192 2.185 3.796
H 1.290 0.816 3.806
H -1.031 0.107 3.164
H -1.006 1.243 1.835
H 0.757 -1.216 2.186

Rotational constants (GHz): 1.322, 0.199, 0.186